Conformers, calculated (gas phase, atoms numbered as in the SMILES, hydrogens last, from a machine-learned potential, ±0.1 kcal/mol):

COc1cc(S(C)(=O)=O)n[nH]1

| conformer | shape | ΔE (kcal/mol) |
| --- | --- | --- |
| 1 | C1-O2-C3-C4 1°; C4-C5-S6-C7 136° | 0.00 |
| 2 | C1-O2-C3-C4 180°; C4-C5-S6-C7 -131° | 3.56 |

CS(=O)(=O)c1cc(C(F)(F)F)[nH]n1

| conformer | shape | ΔE (kcal/mol) |
| --- | --- | --- |
| 1 | C1-S2-C5-C6 130°; C6-C7-C8-F9 -57° | 0.00 |
| 2 | C1-S2-C5-C6 -177°; C6-C7-C8-F9 104° | 0.69 |

CS(=O)(=O)c1cc(C(N)=O)n[nH]1

| conformer | shape | ΔE (kcal/mol) |
| --- | --- | --- |
| 1 | C1-S2-C5-C6 75°; C6-C7-C8-N9 178°; C7-C8-N9-H17 0° | 0.00 |
| 2 | C1-S2-C5-C6 -79°; C6-C7-C8-N9 -23°; C7-C8-N9-H17 -173° | 5.83 |

CS(=O)(=O)c1cc(CN)[nH]n1

| conformer | shape | ΔE (kcal/mol) |
| --- | --- | --- |
| 1 | C1-S2-C5-C6 131°; C6-C7-C8-N9 155°; C7-C8-N9-H18 -76° | 0.00 |
| 2 | C1-S2-C5-C6 -131°; C6-C7-C8-N9 154°; C7-C8-N9-H18 165° | 0.03 |
| 3 | C1-S2-C5-C6 -141°; C6-C7-C8-N9 -156°; C7-C8-N9-H18 -165° | 0.05 |
| 4 | C1-S2-C5-C6 133°; C6-C7-C8-N9 13°; C7-C8-N9-H18 -62° | 2.79 |
| 5 | C1-S2-C5-C6 -130°; C6-C7-C8-N9 28°; C7-C8-N9-H18 -175° | 3.04 |